A molecule relaxed and distorted: computed positions (Å); atoms in the order of the SMILES, hydrogens last

O=C(C[C@H]1CO1)O/N=C\c1ccc(F)cc1

Relaxed:
26
positions
O -1.161 1.873 1.748
C -0.130 1.375 1.402
C 1.217 1.673 2.001
C 1.093 2.677 3.108
C 1.010 2.252 4.501
O 2.234 2.765 3.961
O -0.190 0.472 0.372
N 1.062 -0.082 0.039
C 0.978 -0.892 -0.950
C -0.124 -1.346 -1.800
C 0.241 -2.208 -2.844
C -0.697 -2.707 -3.733
C -2.018 -2.334 -3.563
F -2.936 -2.806 -4.414
C -2.422 -1.491 -2.543
C -1.475 -0.994 -1.659
H 1.879 2.040 1.216
H 1.672 0.753 2.366
H 0.657 3.631 2.842
H 1.024 1.192 4.728
H 0.528 2.891 5.227
H 1.952 -1.307 -1.190
H 1.279 -2.488 -2.960
H -0.423 -3.370 -4.539
H -3.467 -1.232 -2.448
H -1.787 -0.338 -0.866

7.861 eV higher:
26
positions
O -1.251 1.830 1.649
C -0.072 1.412 1.391
C 1.128 1.800 1.998
C 1.011 2.597 2.998
C 0.999 2.233 4.307
O 2.300 2.762 4.023
O -0.189 0.568 0.469
N 1.039 -0.109 0.077
C 1.076 -0.869 -1.019
C -0.174 -1.296 -1.721
C 0.392 -2.013 -2.800
C -0.630 -2.753 -3.724
C -2.137 -2.232 -3.642
F -3.018 -2.891 -4.408
C -2.574 -1.523 -2.470
C -1.513 -1.055 -1.521
H 1.790 2.003 1.374
H 1.598 0.617 2.285
H 0.643 3.602 2.774
H 1.069 1.215 4.522
H 0.287 2.808 5.261
H 2.007 -1.247 -0.919
H 1.275 -2.617 -2.900
H -0.429 -3.318 -4.498
H -3.537 -1.353 -2.172
H -1.782 -0.382 -0.739